## Isomers, calculated (isolated molecules, 298.15 K)

### C15H32N2O4SSi (±0.014 eV)

isomer: enthalpy above the lowest of these (eV)
- CC(C)[C@@]1([Si@@](C)(CO)CS(C)(=O)=O)CN[C@@]2(CO)NCC[C@H]2C1: 0.000
- CC(C)[C@@]1([Si@@](C)(CO)CS(C)(=O)=O)CN[C@]2(CO)NCC[C@H]2C1: 0.024
- CC(C)[C@@]1([Si@@](C)(CO)CS(C)(=O)=O)CN[C@@]2(CO)NCC[C@@H]2C1: 0.140
- CC(C)[C@@]1([Si@](C)(CO)CS(C)(=O)=O)CN[C@@]2(CO)NCC[C@@H]2C1: 0.329

### C5H4F4O2 (±0.009 eV)

- O=C(/C=C/F)COC(F)(F)F: 0.000
- O=C(/C=C\F)COC(F)(F)F: 0.076

### C12H12O (±0.02 eV)

- CCc1cocc1-c1ccccc1: 0.000
- c1occ2cc3c(cc12)CCCC3: 0.090
- Cc1cc2ccc(C3CC3)cc2o1: 0.342
- C=C(/C=C/c1ccccc1)C(C)=O: 0.398
- Cc1ccc(C2C=COC=C2)cc1: 0.550
- C=CC/C=C/c1cccc(C=O)c1: 0.721
- C1=CC(Oc2ccccc2)C=CC1: 0.766
- CC#Cc1ccc(CC(C)=O)cc1: 0.870
- O=C=C(CC1CC1)c1ccccc1: 1.144
- CC#C/C=C/c1cccc(CO)c1: 1.580
- CC#CC/C=C/Oc1ccccc1: 2.034
- C#CC[C@@H](c1ccccc1)[C@H]1CO1: 2.420

### C15H20F3N3O3 (±0.015 eV)

- N[C@@]12CCCC[C@H](C(F)(F)F)[C@@H]1CCO[C@H]2OC(=O)n1cccn1: 0.000
- N[C@@]12CCCC[C@H](C(F)(F)F)[C@@H]1CCO[C@@H]2OC(=O)n1cccn1: 0.036
- N[C@@]12CCCC[C@@H](C(F)(F)F)[C@@H]1CCO[C@H]2OC(=O)n1cccn1: 0.192
- N[C@@]12CCCC[C@@H](C(F)(F)F)[C@H]1CCO[C@H]2OC(=O)n1cccn1: 0.253

### C8H15BrOSi (±0.02 eV)

- C=C[C@@H](Br)O/C=C\[Si](C)(C)C: 0.000
- C=C[C@@H](O/C=C\Br)[Si](C)(C)C: 0.325

### C12H16N2O (±0.011 eV)

- NC(=O)[C@@H]1CC[C@H](c2ccc(N)cc2)C1: 0.000
- NC(=O)[C@@H]1CC[C@@H](c2ccc(N)cc2)C1: 0.029

### C6H10O2 (±0.008 eV)

- C=C(C)/C=C/C(O)O: 0.000
- C=C(C)/C=C\C(O)O: 0.171

### C4H7N3S (±0.016 eV)

- CSc1cc(N)[nH]n1: 0.000
- NCc1cc(S)n[nH]1: 0.019
- NCc1cc(S)[nH]n1: 0.072